# Conformers, computed (gas phase, atoms numbered as in the SMILES, hydrogens last, machine-learned potential, ±0.4 kJ/mol)

## CCO[C@@]1(C)CS[C@@H](Cl)[C@H](Cl)C1

conformer	shape	relative energy (kJ/mol)
1	C1-C2-O3-C4 171°; C2-O3-C4-C5 -72°; O3 on C4 axial; C5 on C4 equatorial; Cl9 on C8 equatorial; Cl11 on C10 equatorial	0.0
2	C1-C2-O3-C4 -180°; C2-O3-C4-C5 58°; O3 on C4 equatorial; C5 on C4 axial; Cl9 on C8 axial; Cl11 on C10 axial	2.5
3	C1-C2-O3-C4 -175°; C2-O3-C4-C5 68°; O3 on C4 axial; C5 on C4 equatorial; Cl9 on C8 equatorial; Cl11 on C10 equatorial	4.5
4	C1-C2-O3-C4 -165°; C2-O3-C4-C5 -167°; O3 on C4 equatorial; C5 on C4 axial; Cl9 on C8 axial; Cl11 on C10 axial	6.8
5	C1-C2-O3-C4 170°; C2-O3-C4-C5 47°	10.1

## CCO[C@@]1(C)CS[C@H](Cl)[C@@H](Cl)C1

conformer	shape	relative energy (kJ/mol)
1	C1-C2-O3-C4 173°; C2-O3-C4-C5 58°; O3 on C4 axial; C5 on C4 equatorial; Cl9 on C8 axial; Cl11 on C10 axial	0.0
2	C1-C2-O3-C4 178°; C2-O3-C4-C5 56°; O3 on C4 equatorial; C5 on C4 axial; Cl9 on C8 equatorial; Cl11 on C10 equatorial	0.4
3	C1-C2-O3-C4 -178°; C2-O3-C4-C5 -56°; O3 on C4 equatorial; C5 on C4 axial; Cl9 on C8 equatorial; Cl11 on C10 equatorial	0.8
4	C1-C2-O3-C4 172°; C2-O3-C4-C5 -74°; O3 on C4 axial; C5 on C4 equatorial; Cl9 on C8 axial; Cl11 on C10 axial	2.0
5	C1-C2-O3-C4 -72°; C2-O3-C4-C5 -35°; O3 on C4 equatorial; C5 on C4 axial; Cl9 on C8 equatorial; Cl11 on C10 equatorial	10.7